## Geometry and vibrations, computed (isolated molecules, Å, at the energy minimum)

### FC(F)(F)Oc1ccccc1C(F)(F)F, C8H4F6O

Harmonic vibrations (cm^-1): 9, 56, 72, 109, 129, 183, 214, 288, 301, 350, 391, 434, 449, 475, 535, 538, 587, 605, 625, 633, 668, 721, 758, 773, 784, 829, 882, 950, 973, 1006, 1063, 1084, 1150, 1188, 1195, 1206, 1217, 1245, 1268, 1302, 1331, 1341, 1355, 1498, 1542, 1646, 1663, 3199, 3214, 3229, 3245
Zero-point energy: 3.131 eV
Entropy at 298.15 K (vibrations below 60 cm^-1 counted as 60): 463.0 J/(mol K)
Rotational constants (GHz): 0.840, 0.501, 0.352

19
FC(F)(F)Oc1ccccc1C(F)(F)F C8H4F6O
C -2.54 -0.48 -0.90
H 2.67 -0.07 1.37
H 2.97 1.97 -0.00
C 1.01 1.84 -0.87
F -3.05 0.72 -0.62
C 2.04 1.42 -0.05
F -0.50 -1.56 2.36
C -0.19 1.14 -0.94
F -2.25 -0.49 -2.20
H 1.13 2.73 -1.48
F -3.46 -1.39 -0.67
C 1.88 0.28 0.72
H -0.98 1.48 -1.58
C 0.51 -1.68 1.51
O -1.48 -0.79 -0.14
C 0.69 -0.44 0.67
C -0.34 -0.00 -0.16
F 1.61 -1.93 2.23
F 0.28 -2.76 0.75

### CC1(S)OCCO1, C4H8O2S

Harmonic vibrations (cm^-1): 82, 174, 227, 239, 297, 314, 370, 415, 601, 739, 753, 843, 854, 889, 926, 974, 1071, 1083, 1128, 1155, 1184, 1243, 1259, 1280, 1381, 1390, 1421, 1486, 1490, 1521, 1537, 2706, 3061, 3065, 3072, 3122, 3144, 3149, 3163
Zero-point energy: 3.274 eV
Entropy at 298.15 K (vibrations below 60 cm^-1 counted as 60): 355.1 J/(mol K)
Rotational constants (GHz): 3.067, 2.117, 1.818

15
CC1(S)OCCO1 C4H8O2S
O 0.17 -0.20 1.21
H -0.42 2.24 -1.32
O -0.12 -0.45 -0.99
H -2.27 0.81 1.18
C -1.99 0.24 0.30
H 2.22 0.03 1.01
C -0.50 0.32 0.10
C 1.25 -0.77 -0.78
C 1.43 -0.67 0.74
H -2.50 0.65 -0.57
H 1.61 -1.63 1.22
H 1.42 -1.77 -1.17
H -2.27 -0.80 0.43
S 0.09 2.08 -0.09
H 1.89 -0.06 -1.30

### FC(F)(F)Nc1nnns1, C2HF3N4S

Harmonic vibrations (cm^-1): 41, 67, 121, 269, 298, 355, 439, 511, 532, 584, 597, 632, 666, 689, 725, 769, 910, 958, 1081, 1183, 1226, 1294, 1318, 1355, 1442, 1561, 3595
Zero-point energy: 1.439 eV
Entropy at 298.15 K (vibrations below 60 cm^-1 counted as 60): 385.3 J/(mol K)
Rotational constants (GHz): 2.920, 0.756, 0.673

11
FC(F)(F)Nc1nnns1 C2HF3N4S
N 2.63 -0.49 1.25
F -0.79 1.72 -1.24
S 1.27 0.51 1.33
N -0.79 -0.37 -0.29
N 1.25 -1.49 -0.18
C -1.41 0.89 -0.40
F -2.65 0.71 -0.85
C 0.50 -0.49 0.19
N 2.44 -1.46 0.45
H -1.00 -1.01 -1.04
F -1.45 1.49 0.78

### C#C[C@]12CO[C@H](C(=O)Nc3nnn[nH]3)[C@H]1CCN2, C10H12N6O2

Harmonic vibrations (cm^-1): 25, 34, 71, 78, 109, 125, 156, 160, 190, 223, 262, 332, 350, 372, 389, 467, 491, 515, 541, 565, 598, 626, 643, 656, 667, 672, 722, 737, 751, 752, 776, 838, 868, 891, 931, 940, 953, 987, 1002, 1014, 1041, 1048, 1064, 1067, 1084, 1118, 1128, 1139, 1150, 1157, 1205, 1225, 1254, 1255, 1262, 1286, 1293, 1326, 1342, 1356, 1364, 1385, 1392, 1457, 1478, 1497, 1507, 1518, 1547, 1651, 1750, 2176, 3014, 3052, 3056, 3066, 3110, 3123, 3131, 3158, 3459, 3541, 3596, 3634
Zero-point energy: 6.382 eV
Entropy at 298.15 K (vibrations below 60 cm^-1 counted as 60): 515.6 J/(mol K)
Rotational constants (GHz): 1.004, 0.220, 0.212

30
C#C[C@]12CO[C@H](C(=O)Nc3nnn[nH]3)[C@H]1CCN2 C10H12N6O2
H -0.47 3.04 -1.60
N -2.07 0.85 -2.11
H 2.95 -0.41 2.94
C -0.17 1.16 -0.60
H -0.36 0.50 -3.28
N 3.19 -2.20 3.99
C 2.03 -2.14 2.16
H -2.77 1.57 -2.07
N 1.41 -1.67 1.02
C -3.35 1.58 1.03
H -1.23 1.98 -3.68
N 2.74 -3.38 3.72
C -1.62 0.58 -0.73
H -4.04 1.98 1.73
H 0.99 2.21 -2.13
N 2.75 -1.39 3.00
H -0.01 1.68 0.33
C 0.72 -0.10 -0.69
N 2.00 -3.38 2.57
C -2.56 1.13 0.24
O -0.11 -1.19 -1.06
O 2.03 0.50 1.24
C -1.40 -0.92 -0.51
H 1.49 0.00 -1.45
C 1.44 -0.37 0.63
H -1.41 -1.16 0.56
C -0.04 2.07 -1.82
H -2.13 -1.53 -1.04
C -0.90 1.34 -2.86
H 0.91 -2.33 0.45

### C#C[C@]12CO[C@H](C(=O)Nc3nnn[nH]3)[C@@H]1CCN2, C10H12N6O2

Harmonic vibrations (cm^-1): 26, 42, 73, 94, 114, 137, 144, 149, 188, 229, 260, 318, 342, 364, 377, 450, 478, 519, 530, 566, 611, 640, 654, 662, 668, 673, 709, 742, 751, 755, 808, 823, 862, 888, 908, 923, 941, 970, 1007, 1017, 1026, 1044, 1058, 1082, 1094, 1127, 1135, 1168, 1184, 1206, 1215, 1235, 1240, 1254, 1263, 1287, 1301, 1332, 1351, 1354, 1369, 1377, 1423, 1437, 1462, 1507, 1525, 1530, 1549, 1651, 1748, 2154, 3043, 3053, 3060, 3071, 3094, 3099, 3144, 3148, 3447, 3548, 3595, 3631
Zero-point energy: 6.387 eV
Entropy at 298.15 K (vibrations below 60 cm^-1 counted as 60): 513.3 J/(mol K)
Rotational constants (GHz): 0.952, 0.272, 0.269

30
C#C[C@]12CO[C@H](C(=O)Nc3nnn[nH]3)[C@@H]1CCN2 C10H12N6O2
H -0.68 0.28 -3.04
C -2.86 -1.11 0.94
H -3.50 0.70 0.14
C -1.38 -1.54 1.14
H 2.88 -1.92 -1.40
N 3.09 -1.09 -1.93
N 3.18 0.97 -2.57
N 2.08 0.56 -0.50
H -3.27 -1.55 0.03
C -1.50 0.76 0.58
H 1.19 0.13 2.39
C -0.89 2.06 1.08
C -0.90 0.41 -2.01
O 0.51 1.72 1.25
H -0.92 2.89 0.38
H -1.28 -2.29 1.91
C 0.66 0.30 1.46
N 3.74 -1.08 -3.11
C 2.76 0.17 -1.62
H -3.49 -1.42 1.78
H -1.14 0.06 2.51
N -2.87 0.39 0.87
O 1.69 -1.53 0.31
N 3.78 0.16 -3.48
C 1.51 -0.33 0.37
C -0.77 -0.20 1.52
H -0.95 -1.92 0.22
C -1.14 0.56 -0.84
H -1.34 2.34 2.03
H 1.81 1.53 -0.42